**Conformers, computed (isolated molecules, atoms numbered as in the SMILES, hydrogens last, machine-learned potential, ±0.1 kcal/mol)**

C[S@@](=O)/C=C\C=C\[N+](=O)[O-]

| conformer | shape | relative energy (kcal/mol) |
| --- | --- | --- |
| 1 | C1-S2-C4-C5 -122°; C4-C5-C6-C7 179°; C6-C7-N8-O9 -1° | 0.00 |
| 2 | C1-S2-C4-C5 113°; C4-C5-C6-C7 -176°; C6-C7-N8-O9 -180° | 0.58 |
| 3 | C1-S2-C4-C5 114°; C4-C5-C6-C7 -35°; C6-C7-N8-O9 -1° | 3.71 |

CS(=O)(=O)CN(C=O)CCl

| conformer | shape | relative energy (kcal/mol) |
| --- | --- | --- |
| 1 | C1-S2-C5-N6 70°; S2-C5-N6-C7 -102°; C5-N6-C7-O8 7°; C5-N6-C9-Cl10 73° | 0.00 |
| 2 | C1-S2-C5-N6 63°; S2-C5-N6-C7 -112°; C5-N6-C7-O8 -174°; C5-N6-C9-Cl10 71° | 2.87 |
| 3 | C1-S2-C5-N6 -177°; S2-C5-N6-C7 112°; C5-N6-C7-O8 -5°; C5-N6-C9-Cl10 -72° | 3.22 |
| 4 | C1-S2-C5-N6 -55°; S2-C5-N6-C7 105°; C5-N6-C7-O8 -2°; C5-N6-C9-Cl10 107° | 3.41 |
| 5 | C1-S2-C5-N6 -59°; S2-C5-N6-C7 -86°; C5-N6-C7-O8 -174°; C5-N6-C9-Cl10 69° | 4.42 |

OCCCCCS

| conformer | shape | relative energy (kcal/mol) |
| --- | --- | --- |
| 1 | H8-O1-C2-C3 -179°; O1-C2-C3-C4 -62°; C2-C3-C4-C5 -178°; C3-C4-C5-C6 178°; C4-C5-C6-S7 69° | 0.00 |
| 2 | H8-O1-C2-C3 66°; O1-C2-C3-C4 61°; C2-C3-C4-C5 -179°; C3-C4-C5-C6 180°; C4-C5-C6-S7 178° | 0.02 |
| 3 | H8-O1-C2-C3 -61°; O1-C2-C3-C4 -178°; C2-C3-C4-C5 180°; C3-C4-C5-C6 -177°; C4-C5-C6-S7 -68° | 0.25 |
| 4 | H8-O1-C2-C3 177°; O1-C2-C3-C4 56°; C2-C3-C4-C5 60°; C3-C4-C5-C6 178°; C4-C5-C6-S7 -69° | 0.27 |
| 5 | H8-O1-C2-C3 180°; O1-C2-C3-C4 -180°; C2-C3-C4-C5 -174°; C3-C4-C5-C6 -59°; C4-C5-C6-S7 -62° | 0.34 |

C=C(C)/C(=C\c1ncco1)CCc1ncncn1

| conformer | shape | relative energy (kcal/mol) |
| --- | --- | --- |
| 1 | C1-C2-C4-C5 92°; C4-C5-C6-N7 -175°; C2-C4-C11-C12 75°; C4-C11-C12-C13 60°; C11-C12-C13-N14 62° | 0.00 |
| 2 | C1-C2-C4-C5 115°; C4-C5-C6-N7 -1°; C2-C4-C11-C12 -65°; C4-C11-C12-C13 -64°; C11-C12-C13-N14 124° | 0.21 |
| 3 | C1-C2-C4-C5 -115°; C4-C5-C6-N7 -173°; C2-C4-C11-C12 65°; C4-C11-C12-C13 63°; C11-C12-C13-N14 54° | 0.23 |
| 4 | C1-C2-C4-C5 82°; C4-C5-C6-N7 -170°; C2-C4-C11-C12 69°; C4-C11-C12-C13 -177°; C11-C12-C13-N14 80° | 1.34 |

CSc1ccc2cnccc2c1

| conformer | shape | relative energy (kcal/mol) |
| --- | --- | --- |
| 1 | C1-S2-C3-C4 180° | 0.00 |
| 2 | C1-S2-C3-C4 54° | 1.76 |

O/N=C(/OC(F)(F)F)c1ccccc1/C=C\c1ccccc1

| conformer | shape | relative energy (kcal/mol) |
| --- | --- | --- |
| 1 | H23-O1-N2-C3 165°; N2-C3-O4-C5 15°; C3-O4-C5-F6 173°; N2-C3-C9-C10 58°; C13-C14-C15-C16 -120° | 0.00 |
| 2 | H23-O1-N2-C3 -179°; N2-C3-O4-C5 6°; C3-O4-C5-F6 -64°; N2-C3-C9-C10 -117°; C13-C14-C15-C16 46° | 0.55 |
| 3 | H23-O1-N2-C3 -178°; N2-C3-O4-C5 5°; C3-O4-C5-F6 178°; N2-C3-C9-C10 -117°; C13-C14-C15-C16 46° | 0.56 |
| 4 | H23-O1-N2-C3 178°; N2-C3-O4-C5 4°; C3-O4-C5-F6 178°; N2-C3-C9-C10 79°; C13-C14-C15-C16 -52° | 1.07 |